Conformers (computed, gas phase, atoms numbered as in the SMILES, hydrogens last, ±0.1 kcal/mol):

COC(C#N)(CCl)OC

| conformer | shape | ΔE (kcal/mol) |
| --- | --- | --- |
| 1 | C1-O2-C3-C4 175°; O2-C3-C6-Cl7 52°; O2-C3-O8-C9 -60° | 0.00 |
| 2 | C1-O2-C3-C4 -65°; O2-C3-C6-Cl7 -70°; O2-C3-O8-C9 177° | 1.10 |
| 3 | C1-O2-C3-C4 -58°; O2-C3-C6-Cl7 66°; O2-C3-O8-C9 -168° | 1.53 |
| 4 | C1-O2-C3-C4 -179°; O2-C3-C6-Cl7 -80°; O2-C3-O8-C9 -58° | 2.37 |
| 5 | C1-O2-C3-C4 -69°; O2-C3-C6-Cl7 -65°; O2-C3-O8-C9 -103° | 3.58 |

CN1CO[C@@H](C#N)[C@@](CO)(C(=O)O)[C@@H]2C[C@@H](F)C[C@H]21

| conformer | shape | ΔE (kcal/mol) |
| --- | --- | --- |
| 1 | C5-C8-C9-O10 59°; C8-C9-O10-H28 68°; C5-C8-C11-O12 -110°; C8-C11-O13-H29 -179°; hydrogen bond O10-H···O12 2.03 Å | 0.00 |
| 2 | C5-C8-C9-O10 180°; C8-C9-O10-H28 -71°; C5-C8-C11-O12 -112°; C8-C11-O13-H29 -180°; hydrogen bond O10-H···O12 2.17 Å | 0.30 |
| 3 | C5-C8-C9-O10 -173°; C8-C9-O10-H28 -163°; C5-C8-C11-O12 -75°; C8-C11-O13-H29 -174° | 2.57 |
| 4 | C5-C8-C9-O10 -60°; C8-C9-O10-H28 44°; C5-C8-C11-O12 117°; C8-C11-O13-H29 176°; hydrogen bond O10-H···O4 2.00 Å | 3.08 |
| 5 | C5-C8-C9-O10 178°; C8-C9-O10-H28 -66°; C5-C8-C11-O12 -123°; C8-C11-O13-H29 -177°; hydrogen bond O10-H···O12 2.07 Å | 3.34 |

CN1CO[C@@H](C#N)[C@@](CO)(C(=O)O)[C@H]2C[C@@H](F)C[C@H]21

| conformer | shape | ΔE (kcal/mol) |
| --- | --- | --- |
| 1 | C5-C8-C9-O10 -59°; C8-C9-O10-H28 162°; C5-C8-C11-O12 -112°; C8-C11-O13-H29 -3°; hydrogen bond O13-H···N2 1.72 Å | 0.00 |
| 2 | C5-C8-C9-O10 -56°; C8-C9-O10-H28 149°; C5-C8-C11-O12 -102°; C8-C11-O13-H29 -7°; hydrogen bond O13-H···N2 1.74 Å | 1.26 |
| 3 | C5-C8-C9-O10 -91°; C8-C9-O10-H28 39°; C5-C8-C11-O12 150°; C8-C11-O13-H29 -177°; hydrogen bond O10-H···N2 1.86 Å | 2.45 |
| 4 | C5-C8-C9-O10 -59°; C8-C9-O10-H28 146°; C5-C8-C11-O12 148°; C8-C11-O13-H29 -177° | 2.54 |
| 5 | C5-C8-C9-O10 58°; C8-C9-O10-H28 -169°; C5-C8-C11-O12 -176°; C8-C11-O13-H29 180° | 3.86 |